Proton affinities (computed, isolated molecules, 298.15 K, machine-learned potential, ±0.02 eV):

**Clc1cc(Br)ccn1**

ion formed: atom; proton affinity (eV)
Clc1cc(Br)cc[nH+]1: N; 9.248

**Clc1cc(Cc2ccccc2)ccn1**

Clc1cc(Cc2ccccc2)cc[nH+]1: N; 9.652

**Clc1ccnc(-c2ccccc2)c1**

Clc1cc[nH+]c(-c2ccccc2)c1: N; 9.774

**Clc1ccnc(Br)c1**

Clc1cc[nH+]c(Br)c1: N; 9.272

**Clc1ccnc(Cc2ccccc2)c1**

Clc1cc[nH+]c(Cc2ccccc2)c1: N; 9.910

**Clc1ccnc(Cl)c1**

Clc1cc[nH+]c(Cl)c1: N; 9.230